Bond dissociation enthalpy by substituent, calculated (isolated molecules, 298.15 K, ±0.4 kcal/mol)

substituent: molecule | product | bond dissociation enthalpy (kcal/mol)
methylthio: CSCC(N)CS | CS[CH]C(N)CS + [H] | 93.2
cyano: N#CCC(N)CS | N#C[CH]C(N)CS + [H] | 94.1
nitro: NC(CS)C[N+](=O)[O-] | NC([CH][N+](=O)[O-])CS + [H] | 96.8
bromo: NC(CS)CBr | NC([CH]Br)CS + [H] | 99.5
ethyl: CCCC(N)CS | CC[CH]C(N)CS + [H] | 99.6